Reaction energies (computed, gas phase, 298.15 K, ±4 kJ/mol)

{"reaction": "NCCNS(=O)(=O)c1cccc(C(N)=O)c1 + O = N + NCCNS(=O)(=O)c1cccc(C(=O)O)c1", "reaction_enthalpy_kj_per_mol": 5.1, "gibbs_energy_of_reaction_kj_per_mol": 2.7}
{"reaction": "NCCNS(=O)(=O)c1cccc(C=O)c1 + O[N+](=O)[O-] = NCCNS(=O)(=O)c1cc(C=O)ccc1[N+](=O)[O-] + O", "reaction_enthalpy_kj_per_mol": -93.4, "gibbs_energy_of_reaction_kj_per_mol": -87.0}
{"reaction": "NCCNS(=O)(=O)c1cccc(Cl)c1 + C = CCNS(=O)(=O)c1cccc(Cl)c1 + CN", "reaction_enthalpy_kj_per_mol": 28.8, "gibbs_energy_of_reaction_kj_per_mol": 18.3}
{"reaction": "NCCNS(=O)(=O)c1cccc(F)c1 + O[N+](=O)[O-] = NCCNS(=O)(=O)c1cccc(F)c1[N+](=O)[O-] + O", "reaction_enthalpy_kj_per_mol": -81.7, "gibbs_energy_of_reaction_kj_per_mol": -74.9}
{"reaction": "NCNS(=O)(=O)c1cccc(-c2ccccc2)c1 + ClCl = NCNS(=O)(=O)c1cc(-c2ccccc2)ccc1Cl + Cl", "reaction_enthalpy_kj_per_mol": -112.4, "gibbs_energy_of_reaction_kj_per_mol": -109.3}
{"reaction": "NCNS(=O)(=O)c1cccc(Br)c1 + O[N+](=O)[O-] = NCNS(=O)(=O)c1cccc(Br)c1[N+](=O)[O-] + O", "reaction_enthalpy_kj_per_mol": -93.3, "gibbs_energy_of_reaction_kj_per_mol": -83.9}
{"reaction": "NCNS(=O)(=O)c1cccc(C(=O)O)c1 + O[N+](=O)[O-] = NCNS(=O)(=O)c1cccc(C(=O)O)c1[N+](=O)[O-] + O", "reaction_enthalpy_kj_per_mol": -78.4, "gibbs_energy_of_reaction_kj_per_mol": -70.1}
{"reaction": "NCNS(=O)(=O)c1cccc(C(F)(F)F)c1 + ClCl = NC(Cl)NS(=O)(=O)c1cccc(C(F)(F)F)c1 + Cl", "reaction_enthalpy_kj_per_mol": -136.3, "gibbs_energy_of_reaction_kj_per_mol": -130.6}